# Bond dissociation enthalpy by substituent (computed, gas phase, 298.15 K, ±0.02 eV)

substituent: molecule; product; bond dissociation enthalpy (eV)
- 4-methylphenyl: Cc1ccc(CC(C(=O)O)S(C)(=O)=O)cc1; Cc1ccc([CH]C(C(=O)O)S(C)(=O)=O)cc1 + [H]; 3.903
- cyano: CS(=O)(=O)C(CC#N)C(=O)O; CS(=O)(=O)C([CH]C#N)C(=O)O + [H]; 4.128
- methoxycarbonyl: COC(=O)CC(C(=O)O)S(C)(=O)=O; COC(=O)[CH]C(C(=O)O)S(C)(=O)=O + [H]; 4.186
- cyanomethyl: CS(=O)(=O)C(CCC#N)C(=O)O; CS(=O)(=O)C([CH]CC#N)C(=O)O + [H]; 4.293
- methylsulfonyl: CS(=O)(=O)CC(C(=O)O)S(C)(=O)=O; CS(=O)(=O)[CH]C(C(=O)O)S(C)(=O)=O + [H]; 4.316
- H: CC(C(=O)O)S(C)(=O)=O; [CH2]C(C(=O)O)S(C)(=O)=O + [H]; 4.382